Calculated isomers (gas phase, 298.15 K, machine-learned potential, ±0.9 kJ/mol)

C9H13NO:

isomer: relative enthalpy (kJ/mol)
C=C/C=C/N[C@H](C=C)C(C)=O: 0
C=C/C=C\N[C@H](C=C)C(C)=O: 9

C9H10OS2:

O=C1[C@@H](S)CC[C@H]1c1cccs1: 0
O=C1[C@H](S)CC[C@H]1c1cccs1: 1